A distorted molecule, calculated positions (Å) and forces (kJ/mol/Å, ±0.9). Atoms in the order of the SMILES, hydrogens last

## C[S@](=O)C[C@H](CO)C1CCC1

Energy above the relaxed shape: 33.7 kJ/mol

atom  x (Å)   y (Å)   z (Å)   Fx (kJ/mol/Å)  Fy (kJ/mol/Å)  Fz (kJ/mol/Å)
C1    -0.186  3.156   1.759   -15.3          19.6           9.0
S2    0.905   2.509   0.481   -71.0          -119.9         133.5
O3    0.499   3.273   -0.694  -14.3          97.0           -159.4
C4    0.040   0.867   0.362   248.1          63.1           1.2
C5    0.794   -0.099  -0.574  -80.1          40.4           31.2
C6    0.646   0.293   -2.060  96.4           19.7           94.8
O7    1.491   1.373   -2.409  81.7           -181.9         -102.5
C8    0.234   -1.498  -0.358  107.7          -38.7          29.3
C9    -1.262  -1.813  -0.423  -34.7          31.3           79.1
C10   -1.043  -2.939  0.615   152.9          -1.2           12.5
C11   0.311   -2.203  1.043   -145.0         -30.6          -179.1
H12   -1.225  3.129   1.425   16.9           -16.9          -18.1
H13   0.079   4.197   1.912   17.2           4.4            -0.3
H14   -0.084  2.614   2.687   13.2           -17.8          24.0
H15   -0.931  1.106   0.025   -116.0         17.0           -26.2
H16   0.074   0.522   1.386   -27.6          -24.8          23.7
H17   1.870   -0.096  -0.322  -37.2          -1.1           -10.7
H18   -0.382  0.514   -2.287  -60.8          3.4            -15.4
H19   0.960   -0.593  -2.615  3.8            29.9           -33.3
H20   1.185   2.197   -2.087  -86.9          115.0          70.6
H21   0.788   -2.127  -1.065  -29.6          -19.9          2.4
H22   -1.655  -2.074  -1.384  -30.5          -17.8          -47.4
H23   -1.889  -1.007  0.016   41.9           -41.1          -26.1
H24   -0.778  -3.905  0.151   -30.8          43.0           11.4
H25   -1.744  -3.088  1.421   -38.0          -2.9           -1.3
H26   0.127   -1.525  1.827   -27.7          80.3           95.5
H27   1.163   -2.792  1.283   66.0           -49.7          1.3